Relaxed molecules: calculated positions (nm); atoms in no particular order

| atom | x (nm) | y (nm) | z (nm) |
| --- | --- | --- | --- |
| H1 | -0.1597 | 0.0358 | -0.0753 |
| H2 | 0.2267 | 0.1456 | -0.2621 |
| H3 | -0.1330 | -0.1326 | 0.3902 |
| H4 | 0.0249 | -0.1425 | 0.1969 |
| H5 | 0.1739 | 0.0284 | -0.4580 |
| H6 | -0.2445 | -0.1209 | 0.1666 |
| H7 | 0.2912 | -0.0095 | -0.2063 |
| C8 | -0.2124 | -0.0248 | 0.2070 |
| Cl9 | -0.0439 | 0.0714 | -0.3285 |
| C10 | 0.0004 | -0.0417 | 0.2310 |
| C11 | 0.0792 | -0.0033 | -0.2196 |
| C12 | 0.2162 | 0.0370 | -0.2703 |
| H13 | -0.0851 | -0.1162 | -0.0286 |
| H14 | 0.0656 | -0.1107 | -0.2318 |
| H15 | -0.2992 | 0.0398 | 0.2180 |
| H16 | 0.0630 | 0.1480 | -0.0696 |
| C17 | -0.0773 | -0.0075 | -0.0182 |
| H18 | -0.1194 | 0.0441 | 0.3926 |
| C19 | -0.1192 | -0.0440 | 0.3286 |
| C20 | -0.0910 | 0.0288 | 0.1280 |
| H21 | 0.1373 | -0.0022 | -0.0165 |
| H22 | 0.0917 | 0.0083 | 0.2626 |
| H23 | -0.0837 | 0.1371 | 0.1407 |
| O24 | 0.2424 | -0.0079 | -0.4011 |
| C25 | 0.0554 | 0.0392 | -0.0762 |

SMILES: OC[C@H](Cl)CCC1CCC1

| atom | x (nm) | y (nm) | z (nm) |
| --- | --- | --- | --- |
| H1 | -0.1449 | -0.2156 | -0.2757 |
| C2 | -0.0606 | 0.0484 | -0.0297 |
| N3 | -0.2921 | 0.1567 | -0.0839 |
| C4 | 0.2239 | 0.0571 | 0.0944 |
| H5 | -0.0852 | -0.0489 | -0.2974 |
| H6 | -0.1088 | 0.0133 | 0.1755 |
| H7 | 0.4102 | 0.0441 | 0.0906 |
| C8 | 0.1036 | -0.0041 | 0.1604 |
| S9 | -0.0609 | -0.1307 | -0.0747 |
| H10 | 0.1048 | -0.1113 | 0.1400 |
| O11 | -0.1546 | -0.1980 | 0.0177 |
| H12 | 0.0173 | 0.0948 | -0.0901 |
| O13 | 0.2224 | 0.1464 | 0.0136 |
| C14 | -0.1428 | -0.1155 | -0.2333 |
| C15 | -0.0280 | 0.0603 | 0.1197 |
| H16 | -0.0267 | 0.1663 | 0.1446 |
| H17 | -0.2437 | -0.0781 | -0.2179 |
| H18 | 0.1172 | 0.0052 | 0.2683 |
| C19 | -0.1890 | 0.1103 | -0.0591 |
| O20 | 0.3379 | -0.0004 | 0.1368 |

SMILES: C[S@](=O)[C@@H](C#N)CCC(=O)O

| atom | x (nm) | y (nm) | z (nm) |
| --- | --- | --- | --- |
| C1 | -0.0639 | -0.1175 | -0.0931 |
| H2 | 0.0835 | 0.1903 | 0.2741 |
| N3 | -0.0163 | -0.2108 | 0.0111 |
| C4 | 0.0349 | 0.1343 | 0.0746 |
| N5 | -0.0301 | -0.1462 | -0.2289 |
| H6 | 0.0256 | 0.3233 | 0.1703 |
| H7 | -0.1614 | -0.0764 | -0.0697 |
| H8 | -0.0114 | -0.0603 | -0.2791 |
| O9 | 0.0568 | 0.1748 | -0.0366 |
| H10 | -0.0873 | 0.2015 | 0.2348 |
| H11 | 0.0416 | -0.2817 | -0.0326 |
| H12 | -0.1056 | -0.1939 | -0.2760 |
| H13 | 0.1467 | -0.0764 | -0.0463 |
| C14 | 0.0472 | -0.0828 | -0.0043 |
| O15 | 0.0267 | 0.0030 | 0.1053 |
| C16 | 0.0131 | 0.2189 | 0.1963 |

SMILES: CC(=O)O[C@H]1N[C@@H]1N

| atom | x (nm) | y (nm) | z (nm) |
| --- | --- | --- | --- |
| H1 | 0.0434 | -0.0806 | -0.1342 |
| C2 | -0.1352 | -0.0783 | -0.0076 |
| H3 | -0.1861 | -0.1400 | 0.0650 |
| O4 | -0.0448 | 0.1642 | -0.1463 |
| H5 | -0.1955 | -0.0448 | -0.0906 |
| H6 | 0.1913 | -0.1997 | 0.0430 |
| C7 | 0.0137 | 0.2731 | 0.0393 |
| C8 | -0.0324 | 0.0186 | 0.0454 |
| H9 | 0.2288 | -0.4023 | 0.1654 |
| C10 | -0.0196 | 0.1522 | -0.0128 |
| C11 | 0.0260 | -0.3211 | 0.0859 |
| C12 | 0.0838 | -0.2122 | 0.0346 |
| C13 | -0.0270 | 0.2955 | -0.1786 |
| H14 | -0.0133 | 0.0148 | 0.1516 |
| C15 | 0.0100 | -0.1037 | -0.0338 |
| H16 | -0.0807 | -0.3366 | 0.0769 |
| S17 | 0.1048 | -0.4522 | 0.1713 |
| H18 | -0.0435 | 0.3210 | -0.2816 |
| C19 | 0.0088 | 0.3667 | -0.0692 |
| H20 | 0.0384 | 0.2931 | 0.1420 |
| H21 | 0.0289 | 0.4722 | -0.0659 |

SMILES: S/C=C/[C@H]1C[C@@H]1c1ccco1